Calculated enthalpies of isomers of C4H6FNO2 (isolated molecules, 298.15 K, ±0.18 kcal/mol)

isomer: enthalpy above the lowest of these (kcal/mol)
- N[C@@H](O)/C=C/C(=O)F: 0.0
- N[C@@H](O)/C=C\C(=O)F: 0.2